## Computed conformers (gas phase, atoms numbered as in the SMILES, hydrogens last, ±0.4 kJ/mol)

### O=C(N[C@@H]1OC[C@H]2SC[C@@H]2O1)N[C@]12CCCC[C@@H]1CCCN2

| conformer | shape | ΔE (kJ/mol) |
| --- | --- | --- |
| 1 | O1-C2-N3-C4 2°; C2-N3-C4-O5 -127°; O1-C2-N12-C13 155°; C2-N12-C13-C14 -56°; N3 on C4 equatorial; S8 on C7 equatorial; C9 on C10 equatorial; N12 on C13 axial; N22 on C13 equatorial; C19 on C18 equatorial; N12 on C13 axial; C14 on C13 equatorial; C17 on C18 equatorial; hydrogen bond N3-H···N22 1.99 Å | 0.0 |
| 2 | O1-C2-N3-C4 -17°; C2-N3-C4-O5 -85°; O1-C2-N12-C13 1°; C2-N12-C13-C14 -67°; hydrogen bond N22-H···O1 2.28 Å | 28.6 |
| 3 | O1-C2-N3-C4 -13°; C2-N3-C4-O5 -89°; O1-C2-N12-C13 7°; C2-N12-C13-C14 -50°; N3 on C4 equatorial; S8 on C7 equatorial; C9 on C10 equatorial; N12 on C13 axial; N22 on C13 equatorial; C19 on C18 equatorial; N12 on C13 axial; C14 on C13 equatorial; C17 on C18 equatorial | 29.0 |
| 4 | O1-C2-N3-C4 14°; C2-N3-C4-O5 -154°; O1-C2-N12-C13 5°; C2-N12-C13-C14 -73°; hydrogen bond N22-H···O1 2.17 Å | 32.7 |
| 5 | O1-C2-N3-C4 147°; C2-N3-C4-O5 -155°; O1-C2-N12-C13 -1°; C2-N12-C13-C14 79°; N3 on C4 equatorial; S8 on C7 equatorial; C9 on C10 equatorial; N12 on C13 axial; N22 on C13 equatorial; C19 on C18 equatorial; N12 on C13 axial; C14 on C13 equatorial; C17 on C18 equatorial; hydrogen bond N12-H···O11 2.12 Å | 38.3 |

### O=C(N[C@@H]1OCCS1)[C@@H]1CCc2cccnc21

| conformer | shape | ΔE (kJ/mol) |
| --- | --- | --- |
| 1 | O1-C2-N3-C4 2°; C2-N3-C4-O5 -97°; O1-C2-C9-C10 -25°; hydrogen bond N3-H···N16 1.99 Å | 0.0 |
| 2 | O1-C2-N3-C4 0°; C2-N3-C4-O5 -114°; O1-C2-C9-C10 -25°; hydrogen bond N3-H···N16 2.00 Å | 1.5 |

### O=C(N[C@@H]1OCN[C@@H]2CCC[C@@H]12)C1CCC1

| conformer | shape | ΔE (kJ/mol) |
| --- | --- | --- |
| 1 | O1-C2-N3-C4 -1°; C2-N3-C4-O5 -145°; O1-C2-C13-C14 -76°; N3 on C4 equatorial; C9 on C8 equatorial; C11 on C12 equatorial | 0.0 |
| 2 | O1-C2-N3-C4 20°; C2-N3-C4-O5 74°; O1-C2-C13-C14 -89°; N3 on C4 equatorial; C9 on C8 equatorial; C11 on C12 equatorial | 6.7 |
| 3 | O1-C2-N3-C4 10°; C2-N3-C4-O5 84°; O1-C2-C13-C14 -9°; N3 on C4 equatorial; C9 on C8 equatorial; C11 on C12 equatorial | 7.9 |
| 4 | O1-C2-N3-C4 -14°; C2-N3-C4-O5 -85°; O1-C2-C13-C14 112°; N3 on C4 equatorial; C9 on C8 equatorial; C11 on C12 equatorial | 8.8 |
| 5 | O1-C2-N3-C4 -2°; C2-N3-C4-O5 -144°; O1-C2-C13-C14 37°; N3 on C4 equatorial; C9 on C8 equatorial; C11 on C12 equatorial | 9.1 |

### O=C(N[C@@H]1OCN[C@@H]2CNCC[C@@H]12)[C@H]1CCCNCC1

| conformer | shape | ΔE (kJ/mol) |
| --- | --- | --- |
| 1 | O1-C2-N3-C4 163°; C2-N3-C4-O5 -82°; O1-C2-C14-C15 -98° | 0.0 |
| 2 | O1-C2-N3-C4 179°; C2-N3-C4-O5 57°; O1-C2-C14-C15 -47°; N3 on C4 equatorial; C9 on C8 equatorial; C12 on C13 equatorial; N7 on C8 equatorial; C4 on C13 equatorial | 0.5 |
| 3 | O1-C2-N3-C4 -7°; C2-N3-C4-O5 -127°; O1-C2-C14-C15 -73°; N3 on C4 equatorial; C9 on C8 equatorial; C12 on C13 equatorial; N7 on C8 equatorial; C4 on C13 equatorial | 3.9 |
| 4 | O1-C2-N3-C4 -9°; C2-N3-C4-O5 -101°; O1-C2-C14-C15 -92°; N3 on C4 equatorial; C9 on C8 equatorial; C12 on C13 equatorial; N7 on C8 equatorial; C4 on C13 equatorial | 7.0 |
| 5 | O1-C2-N3-C4 -8°; C2-N3-C4-O5 -106°; O1-C2-C14-C15 48° | 7.6 |

### O=C(N[C@@H]1OCN[C@@H]2CNCC[C@H]12)[C@H]1CCCNCC1

| conformer | shape | ΔE (kJ/mol) |
| --- | --- | --- |
| 1 | O1-C2-N3-C4 -6°; C2-N3-C4-O5 -162°; O1-C2-C14-C15 -154°; N3 on C4 equatorial; C9 on C8 equatorial; C12 on C13 axial; N7 on C8 axial; C4 on C13 equatorial | 0.0 |
| 2 | O1-C2-N3-C4 -2°; C2-N3-C4-O5 -162°; O1-C2-C14-C15 -4°; N3 on C4 equatorial; C9 on C8 equatorial; C12 on C13 axial; N7 on C8 axial; C4 on C13 equatorial | 7.1 |
| 3 | O1-C2-N3-C4 -13°; C2-N3-C4-O5 -93°; O1-C2-C14-C15 -60°; N3 on C4 equatorial; C9 on C8 equatorial; C12 on C13 axial; N7 on C8 axial; C4 on C13 equatorial | 8.7 |
| 4 | O1-C2-N3-C4 -6°; C2-N3-C4-O5 -150°; O1-C2-C14-C15 -56°; N3 on C4 equatorial; C9 on C8 equatorial; C12 on C13 axial; N7 on C8 axial; C4 on C13 equatorial | 9.2 |
| 5 | O1-C2-N3-C4 -10°; C2-N3-C4-O5 -120°; O1-C2-C14-C15 -179°; N3 on C4 equatorial; C9 on C8 equatorial; C12 on C13 axial; N7 on C8 axial; C4 on C13 equatorial | 9.8 |

### O=C(N[C@@H]1OCN[C@H]2CNCC[C@@H]21)[C@@H]1CCCNCC1

| conformer | shape | ΔE (kJ/mol) |
| --- | --- | --- |
| 1 | O1-C2-N3-C4 -9°; C2-N3-C4-O5 -87°; O1-C2-C14-C15 87° | 0.0 |
| 2 | O1-C2-N3-C4 -6°; C2-N3-C4-O5 -96°; O1-C2-C14-C15 81° | 0.2 |
| 3 | O1-C2-N3-C4 2°; C2-N3-C4-O5 -101°; O1-C2-C14-C15 36° | 2.3 |
| 4 | O1-C2-N3-C4 -4°; C2-N3-C4-O5 -165°; O1-C2-C14-C15 41° | 8.2 |
| 5 | O1-C2-N3-C4 11°; C2-N3-C4-O5 99°; O1-C2-C14-C15 -147° | 16.5 |